## Calculated geometry (isolated molecules, Å, at the energy minimum)

### C1=C(C2CCC2)CC1, C8H12

Rotational constants (GHz): 5.532, 1.175, 1.157

20
C1=C(C2CCC2)CC1 C8H12
C 0.964 -1.799 0.926
C 0.348 -0.705 0.448
C 0.272 -0.033 -0.864
C -1.124 0.309 -1.447
C -0.537 1.634 -1.976
C 0.602 1.481 -0.946
C -0.288 -0.357 1.784
C 0.436 -1.628 2.333
H 1.609 -2.539 0.471
H 0.861 -0.584 -1.601
H -1.839 0.488 -0.643
H -1.556 -0.389 -2.160
H -0.167 1.524 -2.994
H -1.158 2.525 -1.918
H 0.353 1.976 -0.007
H 1.611 1.760 -1.241
H 0.038 0.582 2.232
H -1.377 -0.407 1.815
H -0.233 -2.412 2.688
H 1.184 -1.426 3.099

### C1=C(C2CCC2)C[C@@H]1Cc1ccccc1, C15H18

Rotational constants (GHz): 0.811, 0.512, 0.387

33
C1=C(C2CCC2)C[C@@H]1Cc1ccccc1 C15H18
C -0.212 2.018 -0.091
C 0.106 1.359 1.034
C 1.367 0.928 1.667
C 2.701 1.189 0.933
C 3.175 -0.210 1.382
C 1.697 -0.592 1.610
C -1.337 1.071 1.399
C -1.704 1.805 0.069
C -2.401 0.960 -1.004
C -1.692 -0.334 -1.304
C -2.076 -1.525 -0.687
C -1.385 -2.710 -0.922
C -0.296 -2.721 -1.785
C 0.091 -1.543 -2.417
C -0.603 -0.364 -2.176
H 0.379 2.500 -0.859
H 1.424 1.273 2.703
H 3.287 2.055 1.234
H 2.537 1.221 -0.145
H 3.720 -0.158 2.324
H 3.747 -0.804 0.673
H 1.448 -1.200 2.477
H 1.256 -1.037 0.716
H -1.697 1.562 2.304
H -1.607 0.015 1.429
H -2.282 2.719 0.227
H -3.422 0.751 -0.680
H -2.471 1.553 -1.919
H -2.927 -1.524 -0.018
H -1.699 -3.622 -0.433
H 0.242 -3.640 -1.970
H 0.931 -1.545 -3.098
H -0.297 0.549 -2.671

### C1=C(C2CCC2)C[C@@H]1Oc1ccccc1, C14H16O

Rotational constants (GHz): 1.807, 0.237, 0.229

31
C1=C(C2CCC2)C[C@@H]1Oc1ccccc1 C14H16O
C 0.577 1.859 0.676
C 1.459 0.988 0.158
C 2.851 1.066 -0.324
C 3.886 0.055 0.236
C 4.504 -0.033 -1.175
C 3.173 0.508 -1.736
C 0.515 -0.200 0.256
C -0.471 0.812 0.922
O -1.678 1.067 0.230
C -2.653 0.121 0.313
C -2.500 -1.109 0.948
C -3.569 -2.005 0.968
C -4.776 -1.690 0.363
C -4.916 -0.457 -0.273
C -3.865 0.444 -0.300
H 0.600 2.920 0.882
H 3.228 2.085 -0.227
H 3.396 -0.880 0.508
H 4.514 0.384 1.061
H 4.844 -1.006 -1.522
H 5.308 0.691 -1.300
H 2.491 -0.304 -1.988
H 3.204 1.218 -2.560
H 0.841 -1.035 0.880
H 0.141 -0.577 -0.696
H -0.686 0.599 1.973
H -1.567 -1.380 1.417
H -3.444 -2.958 1.463
H -5.597 -2.392 0.383
H -5.851 -0.196 -0.749
H -3.958 1.404 -0.787